**Bond lengths and angles, computed (isolated molecules, atoms numbered as in the SMILES, hydrogens last)**

C=Cc1cc(CC)c(Br)nc1[P@](C)CB(O)O[Si](C)(C)COC:

bond,length (Å)
C1=C2,1.336
C2-C3,1.469
C3:C4,1.395
C4:C5,1.390
C5-C6,1.505
C6-C7,1.520
C5:C8,1.399
C8-Br9,1.905
C8:N10,1.314
N10:C11,1.343
C11-P12,1.841
P12-C13,1.827
P12-C14,1.860
C14-B15,1.568
B15-O16,1.370
B15-O17,1.361
O17-Si18,1.642
Si18-C19,1.864
Si18-C20,1.855
Si18-C21,1.876
C21-O22,1.419
O22-C23,1.407
C11:C3,1.403

angle,value (degrees)
C1-C2-C3,123.7
C2-C3-C4,121.0
C2-C3-C11,121.2
C4-C3-C11,117.9
C3-C4-C5,121.6
C4-C5-C6,123.3
C4-C5-C8,114.6
C6-C5-C8,122.2
C5-C6-C7,115.0
C5-C8-Br9,119.0
C5-C8-N10,126.0
Br9-C8-N10,115.0
C8-N10-C11,118.6
N10-C11-P12,118.4

COC(=O)[C@](N)(O)C[N+](=O)[O-]:

bond,length (Å)
C1-O2,1.437
O2-C3,1.321
C3=O4,1.207
C3-C5,1.533
C5-N6,1.420
C5-O7,1.423
C5-C8,1.531
C8-N9,1.488
N9=O10,1.218
N9-O11,1.223

angle,value (degrees)
C1-O2-C3,114.3
O2-C3-O4,125.4
O2-C3-C5,114.4
O4-C3-C5,120.1
C3-C5-N6,112.7
C3-C5-O7,106.4
C3-C5-C8,109.9
N6-C5-O7,112.1
N6-C5-C8,109.2
O7-C5-C8,106.3
C5-C8-N9,111.0
C8-N9-O10,118.1
C8-N9-O11,116.3
O10-N9-O11,125.6